# Computed reaction enthalpies from bond strengths (gas phase, 298.15 K, bond dissociation enthalpies in kcal/mol, ±0.6 kcal/mol)

CN(Cc1ccc(Cl)cc1)C(=O)CB(O)O + hydrogen chloride, Cl → CN(Cc1ccc(Cl)c(Cl)c1)C(=O)CB(O)O + hydrogen, [H][H]: ΔH 16.9 kcal/mol
  broken: C-H in CN(Cc1ccc(Cl)cc1)C(=O)CB(O)O 114.5, Cl-H in hydrogen chloride, Cl 103.0
  formed: C-Cl in CN(Cc1ccc(Cl)c(Cl)c1)C(=O)CB(O)O 96.5, H-H in hydrogen, [H][H] 104.1

1-hydroxymethylnaphthalene, OCc1cccc2ccccc12 + methane, C → Cc1ccc2cccc(CO)c2c1 + hydrogen, [H][H]: ΔH 9.6 kcal/mol
  broken: C-H in 1-hydroxymethylnaphthalene, OCc1cccc2ccccc12 112.6, C-H in methane, C 104.7
  formed: C-C in Cc1ccc2cccc(CO)c2c1 103.6, H-H in hydrogen, [H][H] 104.1

CC(=O)OCS(=O)(=O)NCS + hydrogen peroxide, OO → peracetic acid, CC(=O)OO + O=S(=O)(CO)NCS: ΔH -4.2 kcal/mol
  broken: O-C in CC(=O)OCS(=O)(=O)NCS 87.1, O-O in hydrogen peroxide, OO 50.1
  formed: O-O in peracetic acid, CC(=O)OO 45.8, C-O in O=S(=O)(CO)NCS 95.6